**Reaction enthalpies from bond strengths (calculated, gas phase, 298.15 K, bond dissociation enthalpies in kcal/mol, ±0.5 kcal/mol)**

CC#CC=CC[SiH3] + CCl → C[SiH3] + CC#CC=CCCl
Broken: Si-C in CC#CC=CC[SiH3] 69.2, C-Cl in CCl 83.6
Formed: Si-C in C[SiH3] 88.8, C-Cl in CC#CC=CCCl 65.4
ΔH = 152.8 - 154.2 = -1.4 kcal/mol

NC=Cc1ccco1 + C → CN + C=Cc1ccco1
Broken: N-C in NC=Cc1ccco1 105.9, C-H in C 104.7
Formed: N-C in CN 84.2, C-H in C=Cc1ccco1 112.9
ΔH = 210.6 - 197.1 = 13.5 kcal/mol